**Calculated reaction energies (isolated molecules, 298.15 K, ±0.7 kcal/mol)**

reaction: reaction enthalpy (kcal/mol)
CP(C)(=O)CC(=O)NCS + chlorine (ClCl) → CP(=O)(CCl)CC(=O)NCS + hydrogen chloride (Cl): -24.0
CP(C)(=O)CC(=O)NCS + water (O) → CP(C)(=O)CC(=O)O + NCS: 9.2
CP(C)(=O)CC(=O)NCS + methane (C) → CC(=O)NCS + trimethylphosphine oxide (CP(C)(C)=O): 6.3
CP(C)(=O)CC(=O)NCS + methane (C) → CCP(C)(C)=O + O=CNCS: 14.1
CP(C)(=O)CC(=O)NCS + chlorine (ClCl) → CP(C)(=O)CC(=O)NC(S)Cl + hydrogen chloride (Cl): -26.0
CSc1cc(C(N)=O)oc1OC(C)=O + methane (C) → ethane (CC) + CSc1cc(C(N)=O)oc1OC=O: 11.4
CSc1cc(C(N)=O)oc1OC(C)=O + water (O) → CSc1cc(C(=O)O)oc1OC(C)=O + ammonia (N): 3.3
CSc1cc(C(N)=O)oc1OC(C)=O + nitric acid (O[N+](=O)[O-]) → CSc1c(OC(C)=O)oc(C(N)=O)c1[N+](=O)[O-] + water (O): -21.4
CSc1cc(C(N)=O)oc1OC(C)=O + hydrogen peroxide (OO) → CC(=O)Oc1oc(C(N)=O)cc1S(C)=O + water (O): -50.1
CSc1cc(C(N)=O)oc1OC(C)=O + chlorine (ClCl) → CSc1cc(C(N)=O)oc1OC(=O)CCl + hydrogen chloride (Cl): -22.0
CSc1cc(C(N)=O)oc1OC(C)=O + chlorine (ClCl) → CC(=O)Oc1oc(C(N)=O)cc1SCCl + hydrogen chloride (Cl): -27.1
CSc1cc(C(N)=O)oc1OC(C)=O + water (O) → acetic acid (CC(=O)O) + CSc1cc(C(N)=O)oc1O: -4.6
CSc1cc(C(N)=O)oc1OC(C)=O + chlorine (ClCl) → CSc1c(OC(C)=O)oc(C(N)=O)c1Cl + hydrogen chloride (Cl): -24.9
CP(C)C(N)CC(F)(F)F + chlorine (ClCl) → CP(C)C(N)(Cl)CC(F)(F)F + hydrogen chloride (Cl): -32.0
CP(C)C(N)CC(F)(F)F + methane (C) → CCC(N)P(C)C + fluoroform (FC(F)F): 9.2
CP(C)C(N)CC(F)(F)F + methane (C) → CCC(F)(F)F + CP(C)CN: 3.3
CP(C)C(N)CC(F)(F)F + chlorine (ClCl) → CP(CCl)C(N)CC(F)(F)F + hydrogen chloride (Cl): -25.7
O=C(O)CNB(O)O + chlorine (ClCl) → O=C(O)C(Cl)NB(O)O + hydrogen chloride (Cl): -29.2
O=C(O)CNB(O)O + methanol (CO) → COC(=O)CNB(O)O + water (O): -5.0
O=C(O)CNB(O)O + methylamine (CN) → CNC(=O)CNB(O)O + water (O): -7.0
O=C(O)CNB(O)O + methane (C) → acetic acid (CC(=O)O) + CNB(O)O: 4.2
O=C(O)CNB(O)O → CNB(O)O + carbon dioxide (O=C=O): -4.9
O=C(O)CNB(O)O + methane (C) → CCNB(O)O + formic acid (O=CO): 9.7
CP(C)CC(=O)C(O)C(=O)O + hydrogen ([H][H]) → CP(C)CC(O)C(O)C(=O)O: -14.8
CP(C)CC(=O)C(O)C(=O)O + methanol (CO) → COC(O)(CP(C)C)C(O)C(=O)O: -8.1
CP(C)CC(=O)C(O)C(=O)O + methylamine (CN) → CNC(=O)C(O)C(=O)CP(C)C + water (O): -10.5
CP(C)CC(=O)C(O)C(=O)O → CP(C)CC(=O)C(=O)C(=O)O + hydrogen ([H][H]): 30.9
CP(C)CC(=O)C(O)C(=O)O + hydrogen cyanide (C#N) → CP(C)CC(O)(C#N)C(O)C(=O)O: -6.0
CP(C)CC(=O)C(O)C(=O)O + methane (C) → CCP(C)C + O=CC(O)C(=O)O: 13.6
CP(C)CC(=O)C(O)C(=O)O + water (O) → CP(C)CC(O)(O)C(O)C(=O)O: -4.7
CP(C)CC(=O)C(O)C(=O)O + methylamine (CN) → CN=C(CP(C)C)C(O)C(=O)O + water (O): -1.2